Conformers of C[C@H]1CCC[C@@H](F)C1 (computed, gas phase, atoms numbered as in the SMILES, hydrogens last, ±0.1 kcal/mol):

conformer	shape	ΔE (kcal/mol)
1	C1 on C2 equatorial; F7 on C6 equatorial	0.00
2	differs in other angles	5.66